# Reaction thermochemistry (calculated, gas phase, 298.15 K, machine-learned potential, ±0.5 kcal/mol)

reaction	type	ΔH (kcal/mol)
CC(=O)NC(Cl)(Cl)Cl + hydrogen chloride, Cl → CC(=O)NC(Cl)Cl + chlorine, ClCl	reverse of the chlorination of a saturated carbon	18.1
ethane, CC + O=CNC(Cl)Cl → CC(=O)NC(Cl)Cl + methane, C	reverse of the exchange of groups with methane	-9.8
O=C(CCl)OC(Cl)Cl + hydrogen chloride, Cl → CC(=O)OC(Cl)Cl + chlorine, ClCl	reverse of the chlorination of a saturated carbon	21.9
acetic acid, CC(=O)O + OC(Cl)Cl → CC(=O)OC(Cl)Cl + water, O	reverse of the hydrolysis of the C(=O)-O bond	3.0
CC(C)(C)C(O)Cl + hydrogen chloride, Cl → CC(C)(C)C(Cl)Cl + water, O	reverse of the exchange of chlorine for hydroxyl	0.9
CC(C)(CCl)C(Cl)Cl + hydrogen chloride, Cl → CC(C)(C)C(Cl)Cl + chlorine, ClCl	reverse of the chlorination of a saturated carbon	28.1
CC(C)=CCl + hydrogen chloride, Cl → CC(C)C(Cl)Cl	reverse of the loss of hydrogen chloride	-10.7
CC(C)C(O)Cl + hydrogen chloride, Cl → CC(C)C(Cl)Cl + water, O	reverse of the exchange of chlorine for hydroxyl	0.8